## Conformers, calculated (isolated molecules, atoms numbered as in the SMILES, hydrogens last, ±0.1 kcal/mol)

### CP(C)[C@H]1CC[C@H]2CC[C@@H](/C=N\O)S[C@@]2(S(=O)(=O)C2CC2)C1

| conformer | shape | relative energy (kcal/mol) |
| --- | --- | --- |
| 1 | C1-P2-C4-C5 169°; C9-C10-C11-N12 -145°; C11-N12-O13-H41 180°; S14-C15-S16-O17 -165°; C15-S16-C19-C20 -157° | 0.00 |
| 2 | C1-P2-C4-C5 44°; C9-C10-C11-N12 -149°; C11-N12-O13-H41 178°; S14-C15-S16-O17 170°; C15-S16-C19-C20 160° | 0.52 |
| 3 | C1-P2-C4-C5 -83°; C9-C10-C11-N12 -109°; C11-N12-O13-H41 -179°; S14-C15-S16-O17 170°; C15-S16-C19-C20 164° | 0.56 |
| 4 | C1-P2-C4-C5 171°; C9-C10-C11-N12 -110°; C11-N12-O13-H41 178°; S14-C15-S16-O17 -169°; C15-S16-C19-C20 90° | 1.61 |

### CP(C)[C@H]1CC[C@H]2CC[C@H]21

| conformer | shape | relative energy (kcal/mol) |
| --- | --- | --- |
| 1 | C1-P2-C4-C5 73° | 0.00 |
| 2 | C1-P2-C4-C5 73° | 2.32 |
| 3 | C1-P2-C4-C5 -177° | 3.06 |
| 4 | C1-P2-C4-C5 61° | 4.71 |
| 5 | C1-P2-C4-C5 -31° | 4.83 |

### CP(C)[C@H]1CC[C@H]2CC[C@@H]21

| conformer | shape | relative energy (kcal/mol) |
| --- | --- | --- |
| 1 | C1-P2-C4-C5 73° | 0.00 |
| 2 | C1-P2-C4-C5 -174° | 1.21 |
| 3 | C1-P2-C4-C5 49° | 1.76 |

### CP(C)[C@H]1CC[C@@H]2CC[C@H]21

| conformer | shape | relative energy (kcal/mol) |
| --- | --- | --- |
| 1 | C1-P2-C4-C5 171° | 0.00 |
| 2 | C1-P2-C4-C5 -48° | 2.58 |
| 3 | C1-P2-C4-C5 -175° | 2.98 |

### CP(C)[C@H]1CC[C@@H]2CC[C@@H]21

| conformer | shape | relative energy (kcal/mol) |
| --- | --- | --- |
| 1 | C1-P2-C4-C5 73° | 0.00 |
| 2 | C1-P2-C4-C5 173° | 1.26 |
| 3 | C1-P2-C4-C5 174° | 1.28 |
| 4 | C1-P2-C4-C5 170° | 1.42 |
| 5 | C1-P2-C4-C5 -42° | 1.99 |

### CP(C)C1CC[C@H]2CC[C@@H]2CC1

| conformer | shape | relative energy (kcal/mol) |
| --- | --- | --- |
| 1 | C1-P2-C4-C5 170° | 0.00 |
| 2 | C1-P2-C4-C5 57° | 0.74 |
| 3 | C1-P2-C4-C5 -173° | 1.62 |
| 4 | C1-P2-C4-C5 173° | 2.27 |
| 5 | C1-P2-C4-C5 -172° | 6.42 |